Conformers, computed (gas phase, atoms numbered as in the SMILES, hydrogens last, from a machine-learned potential, ±0.1 kcal/mol)

CNNc1nnc([C@@H](CCl)S(C)(=O)=O)nc1Br:

conformer	shape	energy above the lowest (kcal/mol)
1	C1-N2-N3-C4 88°; N2-N3-C4-N5 -10°; N6-C7-C8-C9 150°; C7-C8-C9-Cl10 -64°; C7-C8-S11-C12 70°	0.00
2	C1-N2-N3-C4 -87°; N2-N3-C4-N5 9°; N6-C7-C8-C9 151°; C7-C8-C9-Cl10 -65°; C7-C8-S11-C12 70°	0.02
3	C1-N2-N3-C4 -87°; N2-N3-C4-N5 9°; N6-C7-C8-C9 -47°; C7-C8-C9-Cl10 -66°; C7-C8-S11-C12 -71°	0.49
4	C1-N2-N3-C4 87°; N2-N3-C4-N5 -8°; N6-C7-C8-C9 136°; C7-C8-C9-Cl10 -66°; C7-C8-S11-C12 150°	2.34
5	C1-N2-N3-C4 88°; N2-N3-C4-N5 9°; N6-C7-C8-C9 153°; C7-C8-C9-Cl10 -65°; C7-C8-S11-C12 72°	4.08

CNNc1nnc2c(F)cc(C#N)cc2n1:

conformer	shape	energy above the lowest (kcal/mol)
1	C1-N2-N3-C4 84°; N2-N3-C4-N5 172°	0.00
2	C1-N2-N3-C4 -85°; N2-N3-C4-N5 9°	1.47
3	C1-N2-N3-C4 -97°; N2-N3-C4-N5 167°	3.45